**Reaction energies, calculated (isolated molecules, 298.15 K, ±3 kJ/mol)**

| reaction | type | ΔH (kJ/mol) |
| --- | --- | --- |
| O=C(O)C(CF)Nc1ccccc1 + CN (methylamine) ⇌ CNC(=O)C(CF)Nc1ccccc1 + O (water) | condensation of the acid with methylamine | -45.3 |
| O=C(O)C(CF)Nc1ccccc1 ⇌ FCCNc1ccccc1 + O=C=O (carbon dioxide) | loss of carbon dioxide | -31.1 |
| O=C(O)C(CF)Nc1ccccc1 + ClCl (chlorine) ⇌ O=C(O)C(CF)Nc1ccc(Cl)cc1 + Cl (hydrogen chloride) | chlorination of the aromatic ring | -120.6 |
| O=C(O)C(CF)Nc1ccccc1 + ClCl (chlorine) ⇌ O=C(O)C(Nc1ccccc1)C(F)Cl + Cl (hydrogen chloride) | chlorination of a saturated carbon | -123.6 |
| O=C(O)C(CF)Nc1ccccc1 + CO (methanol) ⇌ COC(=O)C(CF)Nc1ccccc1 + O (water) | esterification with methanol | -21.1 |
| O=C(O)C(CF)Nc1ccccc1 + ClCl (chlorine) ⇌ O=C(O)C(CF)Nc1cccc(Cl)c1 + Cl (hydrogen chloride) | chlorination of the aromatic ring | -122.5 |
| O=C(O)C(CF)Nc1ccccc1 + C (methane) ⇌ CC(=O)O (acetic acid) + FCCNc1ccccc1 | exchange of groups with methane | 6.9 |
| O=C(O)C(CF)Nc1ccccc1 + O[N+](=O)[O-] (nitric acid) ⇌ O=C(O)C(CF)Nc1ccc([N+](=O)[O-])cc1 + O (water) | nitration of the aromatic ring with nitric acid | -133.7 |
| CC(=O)Nc1ccc2c(C(=O)O)c[nH]c2c1 ⇌ CC(=O)Nc1ccc2cc[nH]c2c1 + O=C=O (carbon dioxide) | loss of carbon dioxide | -3.8 |
| CC(=O)Nc1ccc2c(C(=O)O)c[nH]c2c1 + ClCl (chlorine) ⇌ O=C(CCl)Nc1ccc2c(C(=O)O)c[nH]c2c1 + Cl (hydrogen chloride) | chlorination of a saturated carbon | -113.1 |
| CC(=O)Nc1ccc2c(C(=O)O)c[nH]c2c1 + CN (methylamine) ⇌ CNC(=O)c1c[nH]c2cc(NC(C)=O)ccc12 + O (water) | condensation of the acid with methylamine | -17.4 |
| CC(=O)Nc1ccc2c(C(=O)O)c[nH]c2c1 + ClCl (chlorine) ⇌ CC(=O)Nc1cc(Cl)c2c(C(=O)O)c[nH]c2c1 + Cl (hydrogen chloride) | chlorination of the aromatic ring | -99.7 |
| CC(=O)Nc1ccc2c(C(=O)O)c[nH]c2c1 + ClCl (chlorine) ⇌ CC(=O)Nc1cc2[nH]cc(C(=O)O)c2cc1Cl + Cl (hydrogen chloride) | chlorination of the aromatic ring | -125.2 |
| CC(=O)Nc1ccc2c(C(=O)O)c[nH]c2c1 + C (methane) ⇌ CC (ethane) + O=CNc1ccc2c(C(=O)O)c[nH]c2c1 | exchange of groups with methane | 35.9 |
| CC(=O)Nc1ccc2c(C(=O)O)c[nH]c2c1 + O[N+](=O)[O-] (nitric acid) ⇌ CC(=O)Nc1cc2[nH]cc(C(=O)O)c2cc1[N+](=O)[O-] + O (water) | nitration of the aromatic ring with nitric acid | -126.7 |
| CC(=O)Nc1ccc2c(C(=O)O)c[nH]c2c1 + CO (methanol) ⇌ COC(=O)c1c[nH]c2cc(NC(C)=O)ccc12 + O (water) | esterification with methanol | -19.1 |
| C#CCSCOC(C)=O + O (water) ⇌ C#CCSCO + CC(=O)O (acetic acid) | hydrolysis of the C(=O)-O bond | 4.9 |
| C#CCSCOC(C)=O + C (methane) ⇌ C#CCSCOC=O + CC (ethane) | exchange of groups with methane | 42.3 |
| C#CCSCOC(C)=O + ClCl (chlorine) ⇌ C#CCSCOC(=O)CCl + Cl (hydrogen chloride) | chlorination of a saturated carbon | -95.3 |
| C#CCSCOC(C)=O + OO (hydrogen peroxide) ⇌ C#CCS(=O)COC(C)=O + O (water) | oxidation of the sulfur atom with hydrogen peroxide | -204.8 |
| C#CCSCOC(C)=O + ClCl (chlorine) ⇌ C#CC(Cl)SCOC(C)=O + Cl (hydrogen chloride) | chlorination of a saturated carbon | -104.2 |
| C#CCSCOC(C)=O + C (methane) ⇌ C#C (acetylene) + CCSCOC(C)=O | exchange of groups with methane | 24.0 |
| C#CCSCOC(C)=O + [H][H] (hydrogen) ⇌ C=CCSCOC(C)=O | hydrogenation of the C#C bond to C=C | -178.2 |